Conformers (calculated, gas phase, atoms numbered as in the SMILES, hydrogens last, ±0.4 kJ/mol)

**C#CCC[C@@H](O)[C@H](O)C(F)F**

conformer,shape,energy above the lowest (kJ/mol)
1,C2-C3-C4-C5 63°; C3-C4-C5-O6 61°; C4-C5-O6-H18 -165°; C4-C5-C7-O8 -75°; C5-C7-O8-H20 -33°; hydrogen bond O8-H···O6 2.10 Å,0.0
2,C2-C3-C4-C5 65°; C3-C4-C5-O6 61°; C4-C5-O6-H18 71°; C4-C5-C7-O8 -68°; C5-C7-O8-H20 -174°,1.6
3,C2-C3-C4-C5 -54°; C3-C4-C5-O6 -180°; C4-C5-O6-H18 65°; C4-C5-C7-O8 -61°; C5-C7-O8-H20 -173°,4.4
4,C2-C3-C4-C5 -59°; C3-C4-C5-O6 77°; C4-C5-O6-H18 -57°; C4-C5-C7-O8 -174°; C5-C7-O8-H20 39°; hydrogen bond O8-H···O6 2.07 Å,6.7
5,C2-C3-C4-C5 69°; C3-C4-C5-O6 156°; C4-C5-O6-H18 -171°; C4-C5-C7-O8 -73°; C5-C7-O8-H20 -33°; hydrogen bond O8-H···O6 2.10 Å,8.6

**C#CCC[C@@H](O)[C@@H](O)[C@@H]1CO1**

conformer,shape,energy above the lowest (kJ/mol)
1,C2-C3-C4-C5 -62°; C3-C4-C5-O6 76°; C4-C5-O6-H18 -48°; C4-C5-C7-O8 61°; C5-C7-O8-H20 162°; hydrogen bond O8-H···O11 2.15 Å,0.0
2,C2-C3-C4-C5 67°; C3-C4-C5-O6 60°; C4-C5-O6-H18 78°; C4-C5-C7-O8 -63°; C5-C7-O8-H20 178°; hydrogen bond O6-H···O8 2.27 Å,1.9
3,C2-C3-C4-C5 -60°; C3-C4-C5-O6 78°; C4-C5-O6-H18 -54°; C4-C5-C7-O8 -178°; C5-C7-O8-H20 40°; hydrogen bond O8-H···O6 2.12 Å,3.4
4,C2-C3-C4-C5 51°; C3-C4-C5-O6 51°; C4-C5-O6-H18 -80°; C4-C5-C7-O8 56°; C5-C7-O8-H20 162°; hydrogen bond O8-H···O11 2.14 Å,3.7
5,C2-C3-C4-C5 -176°; C3-C4-C5-O6 177°; C4-C5-O6-H18 173°; C4-C5-C7-O8 -174°; C5-C7-O8-H20 161°; hydrogen bond O6-H···O8 2.20 Å; hydrogen bond O8-H···O11 2.13 Å,5.7

**C#CCC[C@@H](O)[C@H](O)[C@@H]1CO1**

conformer,shape,energy above the lowest (kJ/mol)
1,C2-C3-C4-C5 64°; C3-C4-C5-O6 61°; C4-C5-O6-H18 179°; C4-C5-C7-O8 -70°; C5-C7-O8-H20 -33°; hydrogen bond O6-H···O11 2.07 Å; hydrogen bond O8-H···O6 2.12 Å,0.0
2,C2-C3-C4-C5 179°; C3-C4-C5-O6 59°; C4-C5-O6-H18 177°; C4-C5-C7-O8 -70°; C5-C7-O8-H20 -32°; hydrogen bond O6-H···O11 2.05 Å; hydrogen bond O8-H···O6 2.13 Å,2.9
3,C2-C3-C4-C5 -82°; C3-C4-C5-O6 -63°; C4-C5-O6-H18 167°; C4-C5-C7-O8 -173°; C5-C7-O8-H20 -82°; hydrogen bond O6-H···O8 2.16 Å; hydrogen bond O8-H···O11 2.15 Å,4.2
4,C2-C3-C4-C5 66°; C3-C4-C5-O6 62°; C4-C5-O6-H18 171°; C4-C5-C7-O8 -175°; C5-C7-O8-H20 -179°; hydrogen bond O6-H···O8 2.20 Å,4.6
5,C2-C3-C4-C5 178°; C3-C4-C5-O6 59°; C4-C5-O6-H18 169°; C4-C5-C7-O8 -176°; C5-C7-O8-H20 179°; hydrogen bond O6-H···O8 2.18 Å,6.0

**C#CCC[C@@H](O)[C@@H](O)CC**

conformer,shape,energy above the lowest (kJ/mol)
1,C2-C3-C4-C5 -64°; C3-C4-C5-O6 74°; C4-C5-O6-H17 -46°; C4-C5-C7-O8 -64°; C5-C7-O8-H19 -48°; hydrogen bond O8-H···O6 2.20 Å,0.0
2,C2-C3-C4-C5 67°; C3-C4-C5-O6 68°; C4-C5-O6-H17 176°; C4-C5-C7-O8 -180°; C5-C7-O8-H19 176°,0.8
3,C2-C3-C4-C5 -82°; C3-C4-C5-O6 -63°; C4-C5-O6-H17 -175°; C4-C5-C7-O8 53°; C5-C7-O8-H19 -84°,3.4
4,C2-C3-C4-C5 179°; C3-C4-C5-O6 56°; C4-C5-O6-H17 79°; C4-C5-C7-O8 -66°; C5-C7-O8-H19 -162°; hydrogen bond O6-H···O8 2.19 Å,3.8
5,C2-C3-C4-C5 80°; C3-C4-C5-O6 172°; C4-C5-O6-H17 173°; C4-C5-C7-O8 180°; C5-C7-O8-H19 176°; hydrogen bond O6-H···O8 2.20 Å,5.6

**C#CCC[C@@H](O)[C@H](O)CC**

conformer,shape,energy above the lowest (kJ/mol)
1,C2-C3-C4-C5 50°; C3-C4-C5-O6 46°; C4-C5-O6-H17 -83°; C4-C5-C7-O8 -177°; C5-C7-O8-H19 46°; hydrogen bond O8-H···O6 2.16 Å,0.0
2,C2-C3-C4-C5 -63°; C3-C4-C5-O6 75°; C4-C5-O6-H17 -45°; C4-C5-C7-O8 -60°; C5-C7-O8-H19 -52°,2.3
3,C2-C3-C4-C5 -60°; C3-C4-C5-O6 77°; C4-C5-O6-H17 -56°; C4-C5-C7-O8 -176°; C5-C7-O8-H19 44°; hydrogen bond O8-H···O6 2.11 Å,2.9
4,C2-C3-C4-C5 -54°; C3-C4-C5-O6 -176°; C4-C5-O6-H17 -162°; C4-C5-C7-O8 -59°; C5-C7-O8-H19 -46°,5.5
5,C2-C3-C4-C5 51°; C3-C4-C5-O6 50°; C4-C5-O6-H17 -83°; C4-C5-C7-O8 -179°; C5-C7-O8-H19 46°; hydrogen bond O8-H···O6 2.17 Å,8.1

**C#CCC[C@@H](O)[C@H](O)CC#N**

conformer,shape,energy above the lowest (kJ/mol)
1,C2-C3-C4-C5 -62°; C3-C4-C5-O6 75°; C4-C5-O6-H18 -47°; C4-C5-C7-O8 -65°; C5-C7-O8-H20 -42°; hydrogen bond O8-H···O6 2.16 Å,0.0
2,C2-C3-C4-C5 48°; C3-C4-C5-O6 48°; C4-C5-O6-H18 -79°; C4-C5-C7-O8 -68°; C5-C7-O8-H20 -45°; hydrogen bond O8-H···O6 2.18 Å,3.3
3,C2-C3-C4-C5 65°; C3-C4-C5-O6 61°; C4-C5-O6-H18 173°; C4-C5-C7-O8 -175°; C5-C7-O8-H20 170°; hydrogen bond O6-H···O8 2.19 Å,5.3
4,C2-C3-C4-C5 177°; C3-C4-C5-O6 59°; C4-C5-O6-H18 -163°; C4-C5-C7-O8 -79°; C5-C7-O8-H20 -29°; hydrogen bond O8-H···O6 2.05 Å,6.6
5,C2-C3-C4-C5 -51°; C3-C4-C5-O6 -176°; C4-C5-O6-H18 -56°; C4-C5-C7-O8 -61°; C5-C7-O8-H20 -45°; hydrogen bond O8-H···O6 2.24 Å,7.3